**Conformers of C=CN1CCC(OC(C)=O)CC1 (calculated, isolated molecules, atoms numbered as in the SMILES, hydrogens last, machine-learned potential, ±0.1 kcal/mol)**

conformer	shape	energy above the lowest (kcal/mol)
1	C1-C2-N3-C4 -143°; C5-C6-O7-C8 80°; C6-O7-C8-C9 -179°	0.00
2	C1-C2-N3-C4 -143°; C5-C6-O7-C8 159°; C6-O7-C8-C9 179°	0.03
3	C1-C2-N3-C4 -8°; C5-C6-O7-C8 159°; C6-O7-C8-C9 -179°	0.21
4	C1-C2-N3-C4 8°; C5-C6-O7-C8 -81°; C6-O7-C8-C9 180°	0.23
5	C1-C2-N3-C4 -12°; C5-C6-O7-C8 81°; C6-O7-C8-C9 -180°	0.92